**Calculated proton affinities of Nc1ccc(C2CCC(S)CC2)cc1 (isolated molecules, 298.15 K, machine-learned potential, ±2 kJ/mol)**

{"ion_formed": "[NH3+]c1ccc(C2CCC(S)CC2)cc1", "atom": "N", "proton_affinity_kj_per_mol": 890}
{"ion_formed": "Nc1ccc(C2CCC([SH2+])CC2)cc1", "atom": "S", "proton_affinity_kj_per_mol": 824}